# Deprotonation enthalpies, computed (gas phase, 298.15 K, ±0.02 eV)

## CS(=O)C1CCCC1=O

ion formed: atom, deprotonation enthalpy (eV)
CS(=O)[C-]1CCCC1=O: C, 15.093
CS(=O)C1CC[CH-]C1=O: C, 15.235
[CH2-]S(=O)C1CCCC1=O: C, 15.953

## N#CC=CCCN

N#CC=CCC[NH-]: N, 16.624

## CNC1CCCCCC1

C[N-]C1CCCCCC1: N, 16.873

## NCN=CCCO

NCN=CCC[O-]: O, 15.907

## O=C(O)C1CCN=N1

O=C([O-])C1CCN=N1: O, 14.555
O=C(O)[C-]1CCN=N1: C, 14.769

## OOCCCl

[O-]OCCCl: O, 15.680

## CSC(C)CC(C)=O

CSC(C)[CH-]C(C)=O: C, 15.461
[CH2-]C(=O)CC(C)SC: C, 15.705